Calculated electron affinities of radicals (isolated molecules, 298.15 K, machine-learned potential, ±0.4 kcal/mol)

| radical | anion | electron affinity (kcal/mol) |
| --- | --- | --- |
| [S]C1CCN(Cl)CC1 | [S-]C1CCN(Cl)CC1 | 55.1 |
| [S]C1CCNCC1 | [S-]C1CCNCC1 | 49.6 |
| SC1CC[N]CC1 | SC1CC[N-]CC1 | 24.7 |